Calculated positions (Å), a relaxed molecule. Atoms in the order of the SMILES, hydrogens last

N#Cc1ccc([C@H]2NC(=O)[C@H]2B(O)O)cc1

Positions:
N1 -3.79 3.62 -1.48
C2 -3.06 2.86 -0.99
C3 -2.16 1.92 -0.39
C4 -2.06 0.62 -0.90
C5 -1.19 -0.28 -0.31
C6 -0.41 0.09 0.78
C7 0.60 -0.85 1.37
N8 0.28 -2.28 1.25
C9 1.30 -2.56 0.38
O10 1.59 -3.53 -0.28
C11 1.86 -1.14 0.49
B12 2.09 -0.44 -0.91
O13 2.31 -1.20 -2.02
O14 2.11 0.91 -0.99
C15 -0.53 1.38 1.29
C16 -1.39 2.29 0.71
H17 -2.66 0.33 -1.75
H18 -1.11 -1.29 -0.72
H19 0.84 -0.56 2.39
H20 -0.56 -2.79 1.45
H21 2.78 -1.12 1.07
H22 2.26 -2.15 -1.83
H23 2.28 1.21 -1.89
H24 0.08 1.67 2.14
H25 -1.48 3.30 1.11

Bonds of each atom but hydrogen, with their lengths:
N1: C2 1.16
C2: N1 1.16, C3 1.43
C3: C2 1.43, C4 1.40, C16 1.39
C4: C3 1.40, C5 1.38, H17 1.08
C5: C4 1.38, C6 1.39, H18 1.09
C6: C5 1.39, C7 1.50, C15 1.39
C7: C6 1.50, N8 1.47, C11 1.56, H19 1.09
N8: C7 1.47, C9 1.37, H20 1.00
C9: N8 1.37, O10 1.21, C11 1.53
O10: C9 1.21
C11: C7 1.56, C9 1.53, B12 1.58, H21 1.09
B12: C11 1.58, O13 1.36, O14 1.35
O13: B12 1.36, H22 0.97
O14: B12 1.35, H23 0.96
C15: C6 1.39, C16 1.38, H24 1.09
C16: C3 1.39, C15 1.38, H25 1.09

Double bond: C9=O10
Triple bond: N1#C2
Aromatic bonds: C3:C4, C3:C16, C4:C5, C5:C6, C6:C15, C15:C16

Angles: N1–C2–C3 180°, C2–C3–C4 120°, C2–C3–C16 120°, C4–C3–C16 120°, C3–C4–C5 120°, C4–C5–C6 121°, C5–C6–C7 121°, C5–C6–C15 119°, C7–C6–C15 120°, C6–C7–N8 116°, C6–C7–C11 116°, N8–C7–C11 87°, C7–N8–C9 95°, N8–C9–O10 134°, N8–C9–C11 92°, O10–C9–C11 134°, C7–C11–C9 85°, C7–C11–B12 122°, C9–C11–B12 114°, C11–B12–O13 120°, C11–B12–O14 120°, O13–B12–O14 120°, C6–C15–C16 121°, C3–C16–C15 120°